Computed positions (Å) and forces (eV/Å, ±0.009), a distorted molecule. Atoms in the order of the SMILES, hydrogens last

C=C[C@H](S/C=C\S(C)(=O)=O)c1ccccc1

Energy above the relaxed shape: 6.32 eV

atom x y z Fx Fy Fz
C1 -3.04 -1.17 0.95 2.56 1.14 -0.76
C2 -2.11 -0.14 0.89 -1.99 -1.61 -0.17
C3 -1.05 -0.05 -0.22 -0.46 -0.94 6.31
S4 0.55 -0.06 0.66 0.17 -1.57 0.72
C5 0.38 -1.71 1.37 20.83 7.54 -1.23
C6 1.55 -2.43 1.88 -3.00 2.22 -1.69
S7 3.25 -1.79 1.84 -2.01 -3.42 11.78
C8 3.76 -2.17 0.44 3.59 -3.50 -9.34
O9 3.22 -0.38 1.94 0.14 1.44 0.26
O10 3.96 -2.68 2.94 -2.25 3.38 -4.12
C11 -1.22 1.16 -0.86 0.48 2.61 -6.03
C12 -1.43 1.07 -2.28 -1.26 4.45 0.71
C13 -1.66 2.26 -3.00 1.59 3.07 -2.43
C14 -1.25 3.58 -2.43 -1.58 -5.57 0.24
C15 -0.95 3.59 -1.12 0.58 3.49 2.06
C16 -0.94 2.42 -0.41 0.47 -0.27 2.05
H17 -3.73 -1.19 1.73 -0.87 0.05 0.75
H18 -3.00 -2.06 0.30 0.08 0.69 0.20
H19 -2.23 0.72 1.59 0.36 -0.74 -0.69
H20 -1.04 -0.93 -0.73 -0.38 -1.90 -2.12
H21 -0.34 -2.11 1.50 -16.24 -8.21 2.44
H22 1.38 -3.41 2.33 0.38 0.53 -0.13
H23 4.80 -1.86 0.24 -0.11 0.15 0.61
H24 3.76 -3.26 0.13 -0.24 1.13 0.96
H25 3.20 -1.65 -0.33 -0.37 0.22 0.04
H26 -1.69 0.23 -2.78 -0.45 -2.95 -1.05
H27 -1.90 2.42 -4.23 0.56 -1.31 3.59
H28 -1.26 4.44 -2.93 -0.25 3.04 -2.40
H29 -0.75 4.67 -0.54 -0.33 -3.19 -1.63
H30 -0.57 2.50 0.58 0.01 0.01 1.09